**Reaction enthalpies from bond strengths (computed, isolated molecules, 298.15 K, bond dissociation enthalpies in kcal/mol, machine-learned potential, ±0.5 kcal/mol)**

C#CCC(O)CC(C)=O + ammonia (N) -> C#CCC(O)CN + acetaldehyde (CC=O); broken C-C in C#CCC(O)CC(C)=O 86.6, N-H in ammonia (N) 107.2; formed C-N in C#CCC(O)CN 88.6, C-H in acetaldehyde (CC=O) 89.1; ΔH 193.8 - 177.7 = 16.1 kcal/mol

C=C(C)CC(=O)CCO + chlorine (ClCl) -> C=C(C)CCl + O=C(Cl)CCO; broken C-C in C=C(C)CC(=O)CCO 71.8, Cl-Cl in chlorine (ClCl) 57.8; formed C-Cl in C=C(C)CCl 71.3, C-Cl in O=C(Cl)CCO 84.6; ΔH 129.6 - 155.9 = -26.3 kcal/mol